**Bond dissociation enthalpies (calculated, isolated molecules, 298.15 K, machine-learned potential, ±2 kJ/mol)**

COc1cccc(C(=O)NCCl)c1:

bond	radicals formed	bond dissociation enthalpy (kJ/mol)
C-O	methyl radical ([CH3]) + [O]c1cccc(C(=O)NCCl)c1	279.3
C-O	methoxy radical (C[O]) + O=C(NCCl)c1c[c]ccc1	430.4
C-C	COc1c[c]ccc1 + O=[C]NCCl	429.8
C-N	COc1cccc([C]=O)c1 + [NH]CCl	400.0
C-N	COc1cccc(C([NH])=O)c1 + [CH2]Cl	389.9
C-Cl	[CH2]NC(=O)c1cccc(OC)c1 + chlorine atom ([Cl])	324.5
C-H	[CH2]Oc1cccc(C(=O)NCCl)c1 + hydrogen atom ([H])	411.1
C-H	COc1[c]ccc(C(=O)NCCl)c1 + hydrogen atom ([H])	475.3
C-H	COc1c[c]cc(C(=O)NCCl)c1 + hydrogen atom ([H])	472.9
C-H	COc1cc[c]c(C(=O)NCCl)c1 + hydrogen atom ([H])	467.0
N-H	COc1cccc(C(=O)[N]CCl)c1 + hydrogen atom ([H])	454.5
C-H	COc1cccc(C(=O)N[CH]Cl)c1 + hydrogen atom ([H])	397.8
C-H	COc1[c]c(C(=O)NCCl)ccc1 + hydrogen atom ([H])	474.7

COc1cccc(C(=O)NCF)c1:

bond	radicals formed	bond dissociation enthalpy (kJ/mol)
C-O	methyl radical ([CH3]) + [O]c1cccc(C(=O)NCF)c1	279.1
C-O	methoxy radical (C[O]) + O=C(NCF)c1c[c]ccc1	430.3
C-C	COc1c[c]ccc1 + O=[C]NCF	427.0
C-N	COc1cccc([C]=O)c1 + [NH]CF	397.7
C-N	COc1cccc(C([NH])=O)c1 + [CH2]F	415.5
C-F	[CH2]NC(=O)c1cccc(OC)c1 + fluorine atom ([F])	454.0
C-H	[CH2]Oc1cccc(C(=O)NCF)c1 + hydrogen atom ([H])	419.9
C-H	COc1[c]ccc(C(=O)NCF)c1 + hydrogen atom ([H])	475.7
C-H	COc1c[c]cc(C(=O)NCF)c1 + hydrogen atom ([H])	472.8
C-H	COc1cc[c]c(C(=O)NCF)c1 + hydrogen atom ([H])	467.1
N-H	COc1cccc(C(=O)[N]CF)c1 + hydrogen atom ([H])	451.7
C-H	COc1cccc(C(=O)N[CH]F)c1 + hydrogen atom ([H])	411.7
C-H	COc1[c]c(C(=O)NCF)ccc1 + hydrogen atom ([H])	480.5

COc1cccc(C(=O)NCN)c1:

bond	radicals formed	bond dissociation enthalpy (kJ/mol)
C-O	methyl radical ([CH3]) + NCNC(=O)c1cccc([O])c1	277.4
C-O	methoxy radical (C[O]) + NCNC(=O)c1c[c]ccc1	429.7
C-C	COc1c[c]ccc1 + NCN[C]=O	425.4
C-N	COc1cccc([C]=O)c1 + [NH]CN	404.6
C-N	COc1cccc(C([NH])=O)c1 + [CH2]N	381.2
C-N	[CH2]NC(=O)c1cccc(OC)c1 + amino radical ([NH2])	345.6
C-H	[CH2]Oc1cccc(C(=O)NCN)c1 + hydrogen atom ([H])	411.2
C-H	COc1[c]ccc(C(=O)NCN)c1 + hydrogen atom ([H])	474.8
C-H	COc1c[c]cc(C(=O)NCN)c1 + hydrogen atom ([H])	472.0
C-H	COc1cc[c]c(C(=O)NCN)c1 + hydrogen atom ([H])	467.7
N-H	COc1cccc(C(=O)[N]CN)c1 + hydrogen atom ([H])	446.7
C-H	COc1cccc(C(=O)N[CH]N)c1 + hydrogen atom ([H])	389.3
N-H	COc1cccc(C(=O)NC[NH])c1 + hydrogen atom ([H])	426.2
C-H	COc1[c]c(C(=O)NCN)ccc1 + hydrogen atom ([H])	468.1